**Heats of reaction (calculated, isolated molecules, 298.15 K, machine-learned potential, ±0.9 kcal/mol)**

reaction,heat of reaction (kcal/mol),ΔG (kcal/mol)
C=Cc1cccc2cc(-c3ccccc3)[nH]c12 + [H][H] ⇌ CCc1cccc2cc(-c3ccccc3)[nH]c12,-28.4,-20.0
C=Cc1cccc2cc(-c3ccccc3)[nH]c12 + ClCl ⇌ C=Cc1cccc2cc(-c3ccccc3Cl)[nH]c12 + Cl,-28.4,-27.4
C=Cc1cccc2cc(-c3ccccc3)[nH]c12 + C ⇌ C=C + Cc1cccc2cc(-c3ccccc3)[nH]c12,6.5,5.1
C=Cc1cccc2cc(-c3ccccc3)[nH]c12 + Br ⇌ CC(Br)c1cccc2cc(-c3ccccc3)[nH]c12,-18.3,-7.1
C=Cc1cccc2cc(-c3ccccc3)[nH]c12 + ClCl ⇌ C=Cc1cc(Cl)cc2cc(-c3ccccc3)[nH]c12 + Cl,-29.4,-28.8
C=Cc1cccc2cc(-c3ccccc3)[nH]c12 + O[N+](=O)[O-] ⇌ C=Cc1c([N+](=O)[O-])ccc2cc(-c3ccccc3)[nH]c12 + O,-29.1,-27.1
C=Cc1cccc2cc(-c3ccccc3)[nH]c12 + O[N+](=O)[O-] ⇌ C=Cc1ccc([N+](=O)[O-])c2cc(-c3ccccc3)[nH]c12 + O,-31.9,-30.3
C=Cc1cccc2cc(-c3ccccc3)[nH]c12 + C=CC=C ⇌ C1=CCC(c2cccc3cc(-c4ccccc4)[nH]c23)CC1,-37.7,-22.1
C=Cc1cccc2cc(C(=O)O)[nH]c12 + Cl ⇌ CC(Cl)c1cccc2cc(C(=O)O)[nH]c12,-15.2,-4.4
C=Cc1cccc2cc(C(=O)O)[nH]c12 + CO ⇌ C=Cc1cccc2cc(C(=O)OC)[nH]c12 + O,-5.0,-3.9
C=Cc1cccc2cc(C(=O)O)[nH]c12 + C ⇌ C=Cc1cccc2cc(C)[nH]c12 + O=CO,10.6,8.2
C=Cc1cccc2cc(C(=O)O)[nH]c12 + C=CC=C ⇌ O=C(O)c1cc2cccc(C3CC=CCC3)c2[nH]1,-37.3,-22.6
C=Cc1cccc2cc(C(=O)O)[nH]c12 ⇌ C=Cc1cccc2cc[nH]c12 + O=C=O,-1.1,-12.1
C=Cc1cccc2cc(C(=O)O)[nH]c12 + ClCl ⇌ C=Cc1cccc2c(Cl)c(C(=O)O)[nH]c12 + Cl,-25.7,-25.2
C=Cc1cccc2cc(C(=O)O)[nH]c12 + CN ⇌ C=Cc1cccc2cc(C(=O)NC)[nH]c12 + O,-7.3,-7.0
C=Cc1cccc2cc(C(=O)O)[nH]c12 + Cl ⇌ O=C(O)c1cc2cccc(CCCl)c2[nH]1,-13.0,-2.3